# Calculated bond lengths and angles of C=C/C=C(\CC#N)C(=O)Cc1ccccc1 (isolated molecules, atoms numbered as in the SMILES, hydrogens last)

bond	length (Å)
C1=C2	1.340
C2-C3	1.449
C3=C4	1.348
C4-C5	1.513
C5-C6	1.463
C6#N7	1.156
C4-C8	1.486
C8=O9	1.218
C8-C10	1.518
C10-C11	1.512
C11:C12	1.395
C12:C13	1.390
C13:C14	1.392
C14:C15	1.389
C15:C16	1.391
C16:C11	1.393

angle	value (degrees)
C1-C2-C3	121.8
C2-C3-C4	125.5
C3-C4-C5	122.8
C3-C4-C8	121.5
C5-C4-C8	115.6
C4-C5-C6	112.2
C5-C6-N7	178.7
C4-C8-O9	120.2
C4-C8-C10	119.9
O9-C8-C10	119.9
C8-C10-C11	111.8
C10-C11-C12	120.2
C10-C11-C16	120.9
C12-C11-C16	118.9